Deprotonation enthalpies of C#CC(C)CC (calculated, isolated molecules, 298.15 K, ±0.018 eV)

{"ion_formed": "[C-]#CC(C)CC", "atom": "C", "deprotonation_enthalpy_ev": 16.465}